Calculated enthalpies of isomers (gas phase, 298.15 K):

**C16H12F4N2O2 (±1.4 kJ/mol)**

isomer: relative enthalpy (kJ/mol)
C#C[C@@]1(COc2ncnc3ccccc23)[C@@H](C(F)F)[C@H]1OC(F)F: 0.0
C#C[C@]1(COc2ncnc3ccccc23)[C@@H](OC(F)F)[C@@H]1C(F)F: 2.2
C#C[C@]1(COc2ncnc3ccccc23)[C@H](OC(F)F)[C@H]1C(F)F: 7.2
C#C[C@]1(COc2ncnc3ccccc23)[C@@H](C(F)F)[C@H]1OC(F)F: 8.1

**C10H14O3 (±2 kJ/mol)**

C=C[C@H](C[C@@H](C=C)C(=O)O)C(C)=O: 0.0
COCOCc1ccc(OC)cc1: 70.6
C=C/C=C(\CC(C)=O)C(=O)COC: 100.3

**C5H9NO2 (±0.8 kJ/mol)**

NC/C(O)=C/[C@H]1CO1: 0.0
NC/C(O)=C\[C@H]1CO1: 12.3

**C12H8N6OS (±4 kJ/mol)**

O=C(Nc1ccc2ccnnc2c1)c1cnnc(S)n1: 0.0
N#Cc1c(/N=C/c2cnno2)ncc2sc(CN)cc12: 72.9
CN(c1nnco1)c1sncc1C#Cc1ccncn1: 150.9

**C16H23N3O4S (±1.4 kJ/mol)**

O=C(OCSc1c[nH]cn1)[C@H]1CCC[C@H]2CCO[C@H]3CNCO[C@@]231: 0.0
O=C(OCSc1c[nH]cn1)[C@H]1CCC[C@H]2CCO[C@@H]3CNCO[C@]231: 13.4
O=C(OCSc1c[nH]cn1)[C@H]1CCC[C@@H]2CCO[C@H]3CNCO[C@]231: 54.7
O=C(OCSc1c[nH]cn1)[C@H]1CCC[C@H]2CCO[C@@H]3CNCO[C@@]231: 64.0

**C5H7FS (±0.7 kJ/mol)**

C=C(S)/C=C/CF: 0.0
C=C(S)/C=C\CF: 13.2